Calculated geometry and vibrations (isolated molecules, Å, at the energy minimum)

O=C(O[C@@H]1CCCSC1)[C@@H]1CC[C@H]2c3sncc3[C@H]2C1, C15H19NO2S2

39
C15H19NO2S2
C -1.1499 -0.3747 -3.9027
C -0.2454 -0.2225 3.3662
H -1.8145 -0.2965 -4.7620
H 1.7503 2.2536 2.0224
O 0.3246 0.3390 1.0882
C 1.4977 1.5041 2.7728
H 2.2598 0.7219 2.7157
H 1.9123 0.3107 5.2627
H 0.4054 -0.9990 -0.9168
H -0.7208 1.7330 -3.7880
H 2.4875 2.5579 4.3592
C -0.4891 -0.3821 -0.9974
C 0.9874 -3.0667 -3.3933
C -1.6419 -1.2392 -1.5162
H 0.7771 2.9436 4.2082
C -0.8037 0.1300 0.3850
H -2.2884 -2.2223 -3.3285
C 1.1748 1.1160 5.2516
C -1.0753 0.9335 -3.1354
C 1.5024 2.1290 4.1648
C 0.1594 0.8892 2.4152
H -1.7292 -2.1373 -0.9017
H 1.1725 1.5818 6.2358
C -1.4534 -1.6190 -2.9736
H 0.8728 0.7361 -2.2595
N 2.0046 -2.7049 -4.1610
O -1.9086 0.3680 0.8062
H 1.0655 -3.9982 -2.8521
S 1.7041 -1.2555 -4.9110
C 0.1712 -1.0756 -4.2072
C -0.1583 0.8299 -1.9198
H -2.5797 -0.6935 -1.4027
H 0.5135 -1.0076 3.3595
H -0.2144 1.7599 -1.3530
C -0.0845 -2.1447 -3.4001
H -2.0862 1.2055 -2.8232
H -1.2001 -0.6474 3.0638
S -0.4710 0.4022 5.0428
H -0.6282 1.6419 2.3848

Harmonic vibrations (cm^-1): 7, 19, 34, 70, 76, 82, 104, 150, 182, 197, 222, 228, 256, 288, 328, 343, 349, 373, 411, 433, 453, 483, 513, 530, 569, 580, 610, 641, 682, 691, 710, 748, 769, 776, 794, 816, 824, 840, 850, 882, 894, 914, 928, 942, 953, 965, 1002, 1014, 1048, 1052, 1070, 1082, 1090, 1090, 1101, 1122, 1150, 1158, 1186, 1192, 1219, 1221, 1226, 1235, 1245, 1256, 1270, 1289, 1295, 1304, 1324, 1331, 1334, 1340, 1348, 1365, 1379, 1386, 1390, 1392, 1404, 1420, 1449, 1469, 1472, 1485, 1488, 1496, 1503, 1504, 1528, 1782, 3032, 3035, 3036, 3038, 3044, 3046, 3051, 3074, 3077, 3081, 3081, 3084, 3088, 3093, 3098, 3102, 3110, 3128, 3211
Zero-point energy: 8.773 eV
Entropy at 298.15 K (vibrations below 60 cm^-1 counted as 60): 573.0 J/(mol K)
Rotational constants (GHz): 0.701, 0.114, 0.110

O=C(O[C@@H]1CCCSC1)[C@H]1CC[C@@H]2c3sncc3[C@@H]2C1, C15H19NO2S2

39
C15H19NO2S2
H -3.4043 -1.9761 -0.8232
H -5.0970 -3.4523 2.2195
H 0.7004 -0.3853 -2.0138
C 0.1948 -0.7437 -0.0082
N 5.7084 3.5595 -0.4346
C 5.3007 2.3590 -0.0489
C 0.0277 1.4673 -1.1351
C 3.8948 2.2250 -0.0053
C -3.6986 -3.5944 0.5711
C -1.7745 -1.9500 0.5447
C -2.4118 -1.0276 1.5675
H 2.7680 -0.5882 -0.4670
C 2.3178 0.3443 -0.8059
H 1.3184 3.2469 0.6350
H -5.1182 -2.0617 1.1352
H -3.0489 -0.2994 1.0612
H -0.4819 1.6441 -0.1834
H 2.7909 0.6050 -1.7536
C -2.7970 -2.7057 -0.2799
C 0.9494 2.6546 -1.4044
C 1.8636 2.8067 -0.2009
C 3.2637 3.3766 -0.3754
O 0.6863 -1.0229 1.0570
C 0.8212 0.1342 -1.0620
H 6.0505 1.6187 0.1871
O -1.0235 -1.1570 -0.4030
H -4.4047 -4.1121 -0.0815
H -3.1014 -4.3563 1.0755
H 1.5346 2.4864 -2.3103
H -1.6430 -0.4991 2.1283
C -4.4705 -2.7996 1.6134
H -1.0894 -2.6308 1.0492
S -3.3750 -1.9571 2.7762
C 2.5927 1.4564 0.1934
H -0.7498 1.3877 -1.8922
H 0.3652 3.5612 -1.5625
H -2.2708 -3.3039 -1.0240
S 4.4214 4.5570 -0.7521
H 2.3899 1.1329 1.2129

Harmonic vibrations (cm^-1): 16, 26, 37, 64, 77, 86, 100, 148, 180, 189, 215, 251, 269, 297, 329, 341, 359, 385, 407, 410, 425, 458, 500, 526, 567, 597, 627, 654, 679, 690, 710, 742, 758, 781, 792, 812, 824, 849, 852, 878, 893, 910, 922, 941, 959, 968, 1004, 1016, 1033, 1069, 1070, 1074, 1090, 1101, 1109, 1124, 1151, 1162, 1189, 1207, 1214, 1224, 1230, 1242, 1246, 1250, 1263, 1269, 1296, 1308, 1324, 1324, 1333, 1338, 1349, 1362, 1377, 1386, 1387, 1390, 1402, 1415, 1453, 1469, 1472, 1485, 1488, 1500, 1503, 1509, 1527, 1784, 3024, 3030, 3035, 3037, 3041, 3044, 3052, 3063, 3064, 3082, 3084, 3092, 3096, 3098, 3105, 3108, 3110, 3122, 3213
Zero-point energy: 8.773 eV
Entropy at 298.15 K (vibrations below 60 cm^-1 counted as 60): 573.2 J/(mol K)
Rotational constants (GHz): 1.002, 0.098, 0.098

O=C(O[C@@H]1CCCc2cncnc21)N1CCC[C@H]2CCC[C@@H]21, C17H23N3O2

45
C17H23N3O2
H 2.1833 0.2376 -5.0276
H -0.1878 1.3489 -0.6683
C -2.8720 2.3339 1.0633
C 2.0681 -0.6111 -3.0526
O 0.9030 -2.2154 1.6920
C -1.1417 1.1073 -0.2115
H 3.1755 -1.4748 0.5846
C 3.0406 -1.4142 -0.4934
H 4.4957 0.1663 -0.7396
H -1.5249 0.2174 -0.7098
H -2.1060 1.7436 3.7162
H -3.7056 1.0345 3.5259
H -0.4457 1.6397 1.7544
C 1.2301 -1.3707 -2.2420
C -0.2807 -1.5383 -3.9245
H 4.1884 -0.7401 -2.9659
C 1.5788 -1.6753 -0.8073
N -0.5359 -0.4436 1.7820
N 0.4292 -0.8115 -4.7920
H -2.4974 3.1684 1.6603
N 0.0531 -1.8392 -2.6759
H -3.9493 2.4594 0.9712
H -0.0298 0.1531 3.7224
H -1.6452 3.2140 -0.5182
C -2.1005 -0.4140 3.7013
O 0.7371 -0.7896 -0.0456
H 3.6378 -2.2132 -0.9423
H -0.2871 -1.5789 3.4909
C -2.4943 1.0234 1.7374
C -2.1525 2.2748 -0.3035
C 3.3981 -0.0918 -2.5756
C 1.5955 -0.3603 -4.3392
H -2.1228 -0.4952 4.7887
H -2.8567 2.1031 -1.1152
H -1.2289 -1.9199 -4.2784
H 1.2992 -2.7000 -0.5738
H 2.8280 0.7152 -0.6601
H -2.7120 -1.2244 3.2987
H 3.5721 0.8996 -2.9964
C -0.6664 -0.5960 3.2333
H -3.0600 0.2073 1.2717
C 0.4098 -1.2266 1.1899
C 3.4794 -0.0679 -1.0544
C -1.0412 0.8374 1.2898
C -2.6583 0.9271 3.2388

Harmonic vibrations (cm^-1): 18, 20, 37, 47, 92, 95, 111, 116, 164, 183, 197, 234, 258, 284, 331, 339, 352, 367, 373, 378, 416, 425, 474, 476, 518, 551, 563, 600, 620, 623, 670, 717, 762, 775, 781, 802, 822, 853, 867, 877, 888, 896, 917, 926, 931, 936, 953, 962, 978, 985, 1007, 1026, 1034, 1051, 1059, 1092, 1104, 1109, 1132, 1135, 1146, 1156, 1181, 1185, 1193, 1200, 1216, 1218, 1229, 1241, 1258, 1266, 1274, 1276, 1291, 1297, 1304, 1320, 1328, 1335, 1346, 1358, 1366, 1376, 1378, 1382, 1384, 1393, 1398, 1406, 1419, 1437, 1467, 1479, 1487, 1492, 1493, 1494, 1496, 1501, 1503, 1510, 1522, 1608, 1626, 1750, 2938, 2978, 3000, 3015, 3021, 3032, 3040, 3040, 3044, 3065, 3074, 3075, 3077, 3091, 3095, 3098, 3112, 3113, 3115, 3144, 3152, 3152, 3191
Zero-point energy: 10.598 eV
Entropy at 298.15 K (vibrations below 60 cm^-1 counted as 60): 581.5 J/(mol K)
Rotational constants (GHz): 0.492, 0.188, 0.159